Conformers, calculated (isolated molecules, atoms numbered as in the SMILES, hydrogens last, from a machine-learned potential, ±0.1 kcal/mol)

C[Si](C)(C)C/N=C\c1ccco1:

conformer: shape, ΔE (kcal/mol)
1: C1-Si2-C5-N6 -61°; Si2-C5-N6-C7 -96°; N6-C7-C8-C9 -180°, 0.00
2: C1-Si2-C5-N6 -58°; Si2-C5-N6-C7 95°; N6-C7-C8-C9 -177°, 0.01
3: C1-Si2-C5-N6 180°; Si2-C5-N6-C7 -101°; N6-C7-C8-C9 13°, 0.19
4: C1-Si2-C5-N6 65°; Si2-C5-N6-C7 102°; N6-C7-C8-C9 -15°, 0.20

Cc1ccc(/C=N\CBr)cc1:

1: C4-C5-C6-N7 -144°; C6-N7-C8-Br9 -102°, 0.00
2: C4-C5-C6-N7 -40°; C6-N7-C8-Br9 103°, 0.01
3: C4-C5-C6-N7 -38°; C6-N7-C8-Br9 -142°, 1.25

Cc1ccc(/C=N/CC2CC2)cc1:

1: C4-C5-C6-N7 0°; C6-N7-C8-C9 -117°; N7-C8-C9-C10 154°, 0.00
2: C4-C5-C6-N7 1°; C6-N7-C8-C9 -125°; N7-C8-C9-C10 35°, 0.30
3: C4-C5-C6-N7 -178°; C6-N7-C8-C9 -124°; N7-C8-C9-C10 35°, 0.31
4: C4-C5-C6-N7 179°; C6-N7-C8-C9 114°; N7-C8-C9-C10 150°, 0.37